Calculated proton affinities (isolated molecules, 298.15 K, machine-learned potential, ±1.9 kJ/mol):

NCCC(O)COO:

{"ion_formed": "[NH3+]CCC(O)COO", "atom": "N", "proton_affinity_kj_per_mol": 958.6}

NCCC(O)CS:

{"ion_formed": "[NH3+]CCC(O)CS", "atom": "N", "proton_affinity_kj_per_mol": 954.9}
{"ion_formed": "NCCC(O)C[SH2+]", "atom": "S", "proton_affinity_kj_per_mol": 851.6}

NCCC(O)C[N+](=O)[O-]:

{"ion_formed": "[NH3+]CCC(O)C[N+](=O)[O-]", "atom": "N", "proton_affinity_kj_per_mol": 931.6}